Computed geometry (gas phase, Å, at the energy minimum):

24
C8H13NO2
H 1.32 0.83 0.59
H -2.83 0.81 -0.25
H 1.67 -0.12 -2.13
H 0.58 -1.72 -0.57
N 1.02 -0.12 0.63
H 2.99 -0.79 3.00
C -1.24 -0.62 -0.29
O -1.63 -1.06 0.99
H 0.22 1.38 -3.30
C -0.14 0.91 -2.39
O 0.91 -2.02 1.85
C 0.28 -0.67 -0.50
H -1.25 1.45 0.20
H 1.51 -0.15 3.71
C -1.77 0.78 -0.50
H -1.68 -1.27 -1.07
H -2.24 0.73 -2.60
H -1.71 2.30 -2.04
C 0.68 0.06 -1.75
C -1.53 1.23 -1.94
C 1.29 -0.86 1.73
H 2.42 0.82 2.53
H -0.98 -1.71 1.30
C 2.11 -0.18 2.80

Structure: CC(=O)N[C@@H]1C=CCC[C@@H]1O

24
C8H13NO2
C 0.97 1.41 0.12
H -0.68 -2.04 0.74
C -3.65 0.43 0.64
C 2.67 0.10 -1.15
H 0.61 2.36 0.50
O 0.11 -2.23 0.21
H 0.17 -0.90 -1.36
H 2.48 0.03 -2.23
H 2.36 -2.04 -0.93
C 0.16 0.19 0.47
C 0.58 -1.03 -0.35
H -1.47 1.32 -0.32
H -4.29 -0.36 0.28
H 3.75 0.13 -1.04
H 2.59 2.30 -0.85
O -2.08 -1.13 1.55
N -1.25 0.54 0.28
H 0.28 -0.05 1.53
H -3.66 1.26 -0.06
C -2.27 -0.13 0.87
C 2.08 1.37 -0.63
H -4.04 0.76 1.60
H 2.49 -1.16 0.59
C 2.09 -1.11 -0.43

Structure: CC(=O)N[C@@H]1C=CCC[C@H]1O